Bond strengths of O=CCC(=O)CC(O)c1ccc([N+](=O)[O-])cc1, computed (isolated molecules, 298.15 K, some bonds left out, ±0.03 eV)

bond  radicals formed                                                  bond dissociation enthalpy (eV)
C-C   formyl radical ([CH]=O) + [CH2]C(=O)CC(O)c1ccc([N+](=O)[O-])cc1  3.300
C-C   [CH2]C=O + O=[C]CC(O)c1ccc([N+](=O)[O-])cc1                      3.344
C-C   O=[C]CC=O + [CH2]C(O)c1ccc([N+](=O)[O-])cc1                      3.822
C-C   [CH2]C(=O)CC=O + O=[N+]([O-])c1ccc([CH]O)cc1                     3.020
C-O   O=CCC(=O)C[CH]c1ccc([N+](=O)[O-])cc1 + hydroxyl radical ([OH])   3.688
C-C   O=CCC(=O)C[CH]O + O=[N+]([O-])c1cc[c]cc1                         4.365
C-H   O=[C]CC(=O)CC(O)c1ccc([N+](=O)[O-])cc1 + hydrogen atom ([H])     3.885
C-H   O=C[CH]C(=O)CC(O)c1ccc([N+](=O)[O-])cc1 + hydrogen atom ([H])    4.004
C-H   O=CCC(=O)[CH]C(O)c1ccc([N+](=O)[O-])cc1 + hydrogen atom ([H])    4.113
C-H   O=CCC(=O)C[C](O)c1ccc([N+](=O)[O-])cc1 + hydrogen atom ([H])     3.559
O-H   [O]C(CC(=O)CC=O)c1ccc([N+](=O)[O-])cc1 + hydrogen atom ([H])     4.748
C-H   O=CCC(=O)CC(O)c1[c]cc([N+](=O)[O-])cc1 + hydrogen atom ([H])     4.939
C-H   O=CCC(=O)CC(O)c1c[c]c([N+](=O)[O-])cc1 + hydrogen atom ([H])     4.999